Distorted molecules: computed positions (Å) and forces (eV/Å, ±0.009); atoms in the order of the SMILES, hydrogens last

**CSCc1cccc(N(C)C)c1**

Energy above the relaxed shape: 0.930 eV

27
positions, forces
C 1.251 1.857 -2.865 0.675 0.137 -0.248
S 0.911 3.003 -1.521 0.081 -0.551 -0.629
C -0.717 2.347 -1.280 -0.635 4.688 5.616
C -0.880 1.029 -0.725 0.079 -1.981 -0.719
C -1.555 0.129 -1.541 -0.150 -0.573 0.177
C -1.610 -1.211 -1.171 -0.134 -0.002 0.009
C -1.012 -1.657 -0.004 -0.009 -0.052 -0.021
C -0.340 -0.757 0.845 -0.075 0.079 0.013
N 0.218 -1.178 2.046 -0.002 0.025 -0.005
C 0.430 -2.598 2.226 -0.002 -0.034 -0.004
C 1.213 -0.321 2.657 -0.001 0.003 0.013
C -0.272 0.586 0.448 0.012 0.190 -0.014
H 1.189 0.828 -2.518 0.008 0.024 0.035
H 2.261 2.062 -3.209 0.045 -0.117 -0.129
H 0.556 2.011 -3.688 0.000 0.037 0.037
H -1.428 2.688 -1.963 -0.854 -0.078 -1.661
H -1.075 3.127 -0.292 0.850 -1.808 -2.433
H -2.020 0.468 -2.457 0.061 -0.015 0.002
H -2.120 -1.924 -1.805 -0.004 -0.025 0.003
H -1.070 -2.705 0.244 0.009 0.013 -0.007
H 0.859 -2.764 3.210 -0.002 0.010 -0.009
H 1.104 -3.027 1.474 -0.007 0.003 0.002
H -0.515 -3.136 2.186 0.013 0.006 0.002
H 0.783 0.642 2.921 0.000 -0.006 0.002
H 1.559 -0.789 3.575 -0.005 0.001 -0.009
H 2.077 -0.146 2.005 0.000 0.004 -0.005
H 0.266 1.308 1.042 0.047 0.021 -0.015

**C=CC[C@H](CC=O)c1ccc(C)cc1**

Energy above the relaxed shape: 0.533 eV

30
positions, forces
C 3.682 1.247 -2.349 -0.643 -0.128 0.284
C 3.218 0.455 -1.368 -0.266 1.250 -0.681
C 1.975 0.753 -0.572 2.008 0.372 2.112
C 0.965 -0.326 -0.683 -2.257 -1.177 0.628
C 0.358 -0.345 -2.097 -0.518 -0.125 1.215
C -0.365 -1.585 -2.431 -0.795 -2.701 0.231
O -0.333 -2.647 -1.797 0.211 1.779 -0.646
C -0.174 -0.220 0.407 1.497 1.911 -2.143
C -0.537 -1.281 1.185 -0.687 -0.078 0.664
C -1.544 -1.188 2.129 0.123 0.790 -0.554
C -2.206 0.037 2.290 -1.241 -1.245 1.013
C -3.329 0.176 3.306 1.756 -0.102 0.325
C -1.889 1.092 1.496 2.580 0.597 -1.860
C -0.811 1.010 0.544 -1.740 -0.744 1.421
H 4.539 0.980 -2.951 0.058 0.089 0.127
H 3.143 2.168 -2.594 0.283 -0.290 -0.007
H 3.748 -0.437 -1.132 0.269 -0.694 0.198
H 2.290 0.837 0.533 -0.440 -0.128 -1.420
H 1.585 1.729 -0.819 -0.199 0.262 -0.287
H 1.392 -1.313 -0.488 0.351 0.127 -0.238
H -0.344 0.465 -2.255 -0.205 0.408 0.142
H 1.097 -0.208 -2.844 1.002 0.107 -0.824
H -0.997 -1.598 -3.351 0.332 0.378 0.251
H -0.070 -2.201 1.021 0.677 -1.295 -0.178
H -1.828 -2.066 2.669 -0.177 -0.216 0.397
H -2.876 0.452 4.262 -0.135 0.201 -0.007
H -3.803 -0.763 3.498 -0.562 -0.483 -0.176
H -4.004 0.944 3.010 -0.700 0.400 -0.136
H -2.331 2.046 1.617 -0.717 0.687 0.178
H -0.584 1.864 -0.073 0.132 0.049 -0.027